**Computed geometry (gas phase, Å, at the energy minimum)**

16
C5H6BrF3O
C -2.111 1.088 -0.568
H 2.238 -1.768 -0.779
C 1.392 -0.184 0.388
C 0.047 -0.170 -0.322
H 3.189 -1.303 0.660
H 1.684 -2.239 0.818
H 0.243 0.130 -1.356
O 1.785 0.783 0.997
H -0.387 -1.168 -0.351
Br -1.508 0.153 2.031
H -0.412 1.761 0.513
F -1.696 1.626 -1.726
C 2.191 -1.449 0.262
C -0.909 0.816 0.313
F -2.785 -0.023 -0.867
F -2.959 1.948 -0.014

Structure: CC(=O)C[C@H](Br)C(F)(F)F